## Isomers, computed (isolated molecules, 298.15 K)

### C9H10O2S (±0.9 kJ/mol)

isomer: enthalpy above the lowest of these (kJ/mol)
C=C[C@H](O)O/C=C\c1cccs1: 0.0
C=C[C@H](O)O/C=C/c1cccs1: 7.9

### C6H7NO4 (±2 kJ/mol)

CC(=O)N[C@H]1CC(=O)OC1=O: 0.0
NC(=O)[C@H]1COC(=O)[C@@H]1C=O: 48.6
O=C(O)C1=CCC[C@H]1[N+](=O)[O-]: 333.1
O=C(O)CC1=C[C@H]([N+](=O)[O-])C1: 436.1
O=C(O)/C=C(\C1CC1)[N+](=O)[O-]: 458.2
O=C(O)/C(=C/[N+](=O)[O-])C1CC1: 465.1
CC(=O)O[C@H]1C=C([N+](=O)[O-])C1: 482.7
COC(=O)[C@H]1C=C([N+](=O)[O-])C1: 498.6

### C7H10F2O (±1.9 kJ/mol)

O[C@H]1CCC=C[C@@H]1C(F)F: 0.0
CO[C@H]1CCC=C1C(F)F: 65.9
CO/C=C(/C(F)F)C1CC1: 159.5
COC[C@H]1C=C(C(F)F)C1: 173.3

### C19H31NO2S2 (±1.4 kJ/mol)

C#C[C@H]1C[C@H]([C@@H](C)[C@H]2C[C@H]3SCO[C@@H](CCO)[C@@H]3CS2)CN1CC: 0.0
C#C[C@H]1C[C@@H]([C@H](C)[C@@H]2C[C@@H]3SCO[C@H](CCO)[C@H]3CS2)CN1CC: 1.7
C#C[C@H]1C[C@@H]([C@H](C)[C@@H]2C[C@H]3SCO[C@@H](CCO)[C@H]3CS2)CN1CC: 6.3
C#C[C@H]1C[C@@H]([C@H](C)[C@@H]2C[C@@H]3SCO[C@H](CCO)[C@@H]3CS2)CN1CC: 22.1

### C13H13NO (±1 kJ/mol)

C=CC/C=C/OCc1ccc(C#N)cc1: 0.0
C=CC/C=C\OCc1ccc(C#N)cc1: 2.4

### C6H9FO (±0.8 kJ/mol)

CC(=O)[C@@H]1C[C@H](F)C1: 0.0
CC(=O)[C@@H]1C[C@@H](F)C1: 6.9

### C2H7O4PS (±1.5 kJ/mol)

CSCOP(=O)(O)O: 0.0
CO[P@](=O)(O)OCS: 42.0
C[S@](=O)CP(=O)(O)O: 87.9

### C6H10O2S (±1.7 kJ/mol)

O=C(O)[C@H]1CCCSC1: 0.0
CC(=O)CCC(=O)CS: 74.1
COC(=O)/C=C/CSC: 115.0
CCSC(=O)C[C@H]1CO1: 179.6
C=C[C@H](O)O/C=C/SC: 232.9
C=CCCS(=O)(=O)C=C: 235.7
C=C(/C=C/OC)[S@](C)=O: 296.2
C=CCO/C=C/[S@](C)=O: 312.3